Bond lengths and angles, computed (gas phase, atoms numbered as in the SMILES, hydrogens last)

**NCc1ccccc1C(=O)N[C@@H]1C[C@@H]2CCO[C@H]2c2cncnc21**

| bond | length (Å) |
| --- | --- |
| N1-C2 | 1.473 |
| C2-C3 | 1.508 |
| C3:C4 | 1.395 |
| C4:C5 | 1.389 |
| C5:C6 | 1.390 |
| C6:C7 | 1.388 |
| C7:C8 | 1.394 |
| C8-C9 | 1.501 |
| C9=O10 | 1.226 |
| C9-N11 | 1.351 |
| N11-C12 | 1.450 |
| C12-C13 | 1.541 |
| C13-C14 | 1.514 |
| C14-C15 | 1.522 |
| C15-C16 | 1.545 |
| C16-O17 | 1.439 |
| O17-C18 | 1.414 |
| C18-C19 | 1.487 |
| C19:C20 | 1.386 |
| C20:N21 | 1.336 |
| N21:C22 | 1.331 |
| C22:N23 | 1.333 |
| N23:C24 | 1.336 |
| C8:C3 | 1.403 |
| C24-C12 | 1.527 |
| C18-C14 | 1.515 |
| C24:C19 | 1.393 |
| N1-H25 | 1.012 |
| N1-H26 | 1.012 |
| C2-H27 | 1.090 |
| C2-H28 | 1.093 |
| C4-H29 | 1.083 |
| C5-H30 | 1.081 |
| C6-H31 | 1.081 |
| C7-H32 | 1.081 |
| N11-H33 | 1.019 |
| C12-H34 | 1.092 |
| C13-H35 | 1.090 |
| C13-H36 | 1.090 |
| C14-H37 | 1.096 |
| C15-H38 | 1.088 |
| C15-H39 | 1.091 |
| C16-H40 | 1.091 |
| C16-H41 | 1.088 |
| C18-H42 | 1.100 |
| C20-H43 | 1.082 |
| C22-H44 | 1.082 |

| angle | value (degrees) |
| --- | --- |
| N1-C2-C3 | 110.4 |
| C2-C3-C4 | 118.4 |
| C2-C3-C8 | 123.2 |
| C4-C3-C8 | 118.4 |
| C3-C4-C5 | 121.5 |
| C4-C5-C6 | 119.7 |
| C5-C6-C7 | 119.6 |
| C6-C7-C8 | 120.9 |
| C7-C8-C9 | 116.2 |
| C7-C8-C3 | 120.0 |
| C9-C8-C3 | 123.8 |
| C8-C9-O10 | 121.1 |
| C8-C9-N11 | 116.3 |
| O10-C9-N11 | 122.6 |

**NCc1ccccc1C(=O)N[C@@H]1C[C@H]2CCO[C@@H]2c2cncnc21**

| bond | length (Å) |
| --- | --- |
| N1-C2 | 1.472 |
| C2-C3 | 1.509 |
| C3:C4 | 1.396 |
| C4:C5 | 1.389 |
| C5:C6 | 1.389 |
| C6:C7 | 1.387 |
| C7:C8 | 1.395 |
| C8-C9 | 1.503 |
| C9=O10 | 1.225 |
| C9-N11 | 1.351 |
| N11-C12 | 1.452 |
| C12-C13 | 1.539 |
| C13-C14 | 1.513 |
| C14-C15 | 1.521 |
| C15-C16 | 1.544 |
| C16-O17 | 1.443 |
| O17-C18 | 1.412 |
| C18-C19 | 1.491 |
| C19:C20 | 1.389 |
| C20:N21 | 1.334 |
| N21:C22 | 1.334 |
| C22:N23 | 1.330 |
| N23:C24 | 1.339 |
| C8:C3 | 1.405 |
| C24-C12 | 1.521 |
| C18-C14 | 1.512 |
| C24:C19 | 1.395 |
| N1-H25 | 1.012 |
| N1-H26 | 1.012 |
| C2-H27 | 1.090 |
| C2-H28 | 1.093 |
| C4-H29 | 1.083 |
| C5-H30 | 1.081 |
| C6-H31 | 1.081 |
| C7-H32 | 1.081 |
| N11-H33 | 1.020 |
| C12-H34 | 1.091 |
| C13-H35 | 1.088 |
| C13-H36 | 1.094 |
| C14-H37 | 1.095 |
| C15-H38 | 1.087 |
| C15-H39 | 1.091 |
| C16-H40 | 1.090 |
| C16-H41 | 1.088 |
| C18-H42 | 1.102 |
| C20-H43 | 1.082 |
| C22-H44 | 1.082 |

| angle | value (degrees) |
| --- | --- |
| N1-C2-C3 | 110.3 |
| C2-C3-C4 | 117.8 |
| C2-C3-C8 | 123.9 |
| C4-C3-C8 | 118.3 |
| C3-C4-C5 | 121.7 |
| C4-C5-C6 | 119.6 |
| C5-C6-C7 | 119.5 |
| C6-C7-C8 | 121.1 |
| C7-C8-C9 | 115.5 |
| C7-C8-C3 | 119.8 |
| C9-C8-C3 | 124.7 |
| C8-C9-O10 | 121.1 |
| C8-C9-N11 | 116.2 |
| O10-C9-N11 | 122.7 |

**NS(=O)(=O)[C@@H]1C[C@@]2(O)CCC[C@@]2(C#Cc2cncc(F)n2)C1**

| bond | length (Å) |
| --- | --- |
| N1-S2 | 1.646 |
| S2=O3 | 1.432 |
| S2=O4 | 1.429 |
| S2-C5 | 1.775 |
| C5-C6 | 1.533 |
| C6-C7 | 1.525 |
| C7-O8 | 1.408 |
| C7-C9 | 1.523 |
| C9-C10 | 1.534 |
| C10-C11 | 1.548 |
| C11-C12 | 1.542 |
| C12-C13 | 1.456 |
| C13#C14 | 1.209 |
| C14-C15 | 1.429 |
| C15:C16 | 1.397 |
| C16:N17 | 1.335 |
| N17:C18 | 1.328 |
| C18:C19 | 1.393 |
| C19-F20 | 1.330 |
| C19:N21 | 1.303 |
| C12-C22 | 1.545 |
| C22-C5 | 1.551 |
| C12-C7 | 1.556 |
| N21:C15 | 1.346 |
| N1-H23 | 1.010 |
| N1-H24 | 1.010 |
| C5-H25 | 1.089 |
| C6-H26 | 1.088 |
| C6-H27 | 1.092 |
| O8-H28 | 0.964 |
| C9-H29 | 1.091 |
| C9-H30 | 1.088 |
| C10-H31 | 1.087 |
| C10-H32 | 1.088 |
| C11-H33 | 1.087 |
| C11-H34 | 1.089 |
| C16-H35 | 1.081 |
| C18-H36 | 1.080 |
| C22-H37 | 1.088 |
| C22-H38 | 1.089 |

| angle | value (degrees) |
| --- | --- |
| N1-S2-O3 | 107.4 |
| N1-S2-O4 | 108.1 |
| N1-S2-C5 | 102.5 |
| O3-S2-O4 | 121.0 |
| O3-S2-C5 | 108.9 |
| O4-S2-C5 | 107.4 |
| S2-C5-C6 | 113.0 |
| S2-C5-C22 | 110.4 |
| C6-C5-C22 | 107.0 |
| C5-C6-C7 | 104.2 |
| C6-C7-O8 | 113.9 |
| C6-C7-C9 | 115.4 |
| C6-C7-C12 | 104.7 |
| O8-C7-C9 | 106.8 |

**NS(=O)(=O)[C@@H]1C[C@@]2(O)CCC[C@]2(C#Cc2cncc(F)n2)C1**

| bond | length (Å) |
| --- | --- |
| N1-S2 | 1.642 |
| S2=O3 | 1.427 |
| S2=O4 | 1.438 |
| S2-C5 | 1.770 |
| C5-C6 | 1.559 |
| C6-C7 | 1.521 |
| C7-O8 | 1.419 |
| C7-C9 | 1.515 |
| C9-C10 | 1.557 |
| C10-C11 | 1.558 |
| C11-C12 | 1.529 |
| C12-C13 | 1.466 |
| C13#C14 | 1.210 |
| C14-C15 | 1.428 |
| C15:C16 | 1.395 |
| C16:N17 | 1.334 |
| N17:C18 | 1.327 |
| C18:C19 | 1.393 |
| C19-F20 | 1.329 |
| C19:N21 | 1.303 |
| C12-C22 | 1.530 |
| C22-C5 | 1.560 |
| C12-C7 | 1.557 |
| N21:C15 | 1.347 |
| N1-H23 | 1.010 |
| N1-H24 | 1.009 |
| C5-H25 | 1.088 |
| C6-H26 | 1.088 |
| C6-H27 | 1.087 |
| O8-H28 | 0.967 |
| C9-H29 | 1.089 |
| C9-H30 | 1.087 |
| C10-H31 | 1.089 |
| C10-H32 | 1.087 |
| C11-H33 | 1.087 |
| C11-H34 | 1.088 |
| C16-H35 | 1.080 |
| C18-H36 | 1.080 |
| C22-H37 | 1.090 |
| C22-H38 | 1.086 |

| angle | value (degrees) |
| --- | --- |
| N1-S2-O3 | 108.7 |
| N1-S2-O4 | 106.8 |
| N1-S2-C5 | 103.7 |
| O3-S2-O4 | 120.8 |
| O3-S2-C5 | 108.2 |
| O4-S2-C5 | 107.5 |
| S2-C5-C6 | 112.7 |
| S2-C5-C22 | 108.9 |
| C6-C5-C22 | 107.6 |
| C5-C6-C7 | 103.0 |
| C6-C7-O8 | 110.7 |
| C6-C7-C9 | 125.8 |
| C6-C7-C12 | 102.5 |
| O8-C7-C9 | 105.5 |

**CP(C)[C@@H]1C[C@@H]([N+](=O)[O-])CS[C@@H]1Br**

| bond | length (Å) |
| --- | --- |
| C1-P2 | 1.840 |
| P2-C3 | 1.837 |
| P2-C4 | 1.869 |
| C4-C5 | 1.529 |
| C5-C6 | 1.518 |
| C6-N7 | 1.518 |
| N7=O8 | 1.219 |
| N7-O9 | 1.220 |
| C6-C10 | 1.517 |
| C10-S11 | 1.801 |
| S11-C12 | 1.791 |
| C12-Br13 | 1.975 |
| C12-C4 | 1.522 |
| C1-H14 | 1.089 |
| C1-H15 | 1.091 |
| C1-H16 | 1.090 |
| C3-H17 | 1.090 |
| C3-H18 | 1.092 |
| C3-H19 | 1.090 |
| C4-H20 | 1.095 |
| C5-H21 | 1.093 |
| C5-H22 | 1.088 |
| C6-H23 | 1.092 |
| C10-H24 | 1.090 |
| C10-H25 | 1.086 |
| C12-H26 | 1.086 |

| angle | value (degrees) |
| --- | --- |
| C1-P2-C3 | 98.4 |
| C1-P2-C4 | 97.5 |
| C3-P2-C4 | 99.4 |
| P2-C4-C5 | 108.8 |
| P2-C4-C12 | 113.3 |
| C5-C4-C12 | 112.9 |
| C4-C5-C6 | 115.0 |
| C5-C6-N7 | 111.7 |
| C5-C6-C10 | 113.5 |
| N7-C6-C10 | 109.4 |
| C6-N7-O8 | 116.6 |
| C6-N7-O9 | 118.3 |
| O8-N7-O9 | 125.1 |
| C6-C10-S11 | 112.7 |